## Isomers, computed (isolated molecules, 298.15 K)

### C10H14N4O3S (±0.03 eV)

| isomer | ΔH relative to the lowest isomer listed (eV) |
| --- | --- |
| NS(=O)(=O)[C@@H]1CCC[C@H]1C(=O)Nc1cnccn1 | 0.000 |
| N[C@@H]1CC[C@@H]2[C@H]1OCC[C@@H]2C(=O)Oc1nnsn1 | 1.420 |
| C[C@@H](NO)C(=O)c1snnc1[C@H](N)C#CCCO | 4.902 |
| NC(=O)[C@@H]1CC[C@H](C(=O)Nc2conn2)CCS1 | 1.273 |
| NN[C@@H]1CC[C@H](/N=C\OC(=O)c2cnoc2)SC1 | 3.188 |

### C12H20N4OS2 (±0.013 eV)

| isomer | ΔH relative to the lowest isomer listed (eV) |
| --- | --- |
| CC(=O)Nc1scnc1C[C@@H](C)[C@@]1(N)CNCSC1 | 0.000 |
| CC(=O)Nc1scnc1C[C@@H](C)[C@]1(N)CNCSC1 | 0.031 |

### C13H19PS (±0.011 eV)

| isomer | ΔH relative to the lowest isomer listed (eV) |
| --- | --- |
| C=C[C@H](C[C@H](C=C)P(C)C)c1cccs1 | 0.000 |
| C=C[C@@H](C[C@H](C=C)P(C)C)c1cccs1 | 0.045 |

### C15H24N2O5S2 (±0.015 eV)

| isomer | ΔH relative to the lowest isomer listed (eV) |
| --- | --- |
| CO[C@@H]1C[C@@H](O)[C@]2(CN[C@@H]3SCC[C@H]3[N+](=O)[O-])[C@@H]1[C@@H](C=O)C[C@@H]2S | 0.675 |
| CO[C@@H]1C[C@@H](O)[C@@]2(CN[C@@H]3SCC[C@@H]3[N+](=O)[O-])[C@@H]1[C@@H](C=O)C[C@H]2S | 0.000 |
| CO[C@@H]1C[C@@H](O)[C@]2(CN[C@@H]3SCC[C@@H]3[N+](=O)[O-])[C@H]1[C@@H](C=O)C[C@@H]2S | 0.041 |
| CO[C@@H]1C[C@@H](O)[C@@]2(CN[C@H]3SCC[C@H]3[N+](=O)[O-])[C@@H]1[C@@H](C=O)C[C@H]2S | 0.014 |

### C10H13NO2 (±0.02 eV)

| isomer | ΔH relative to the lowest isomer listed (eV) |
| --- | --- |
| C#CC[C@@H](C=C)N/C=C\CC(=O)O | 2.808 |
| O=C(Cc1ccccc1)NCCO | 0.000 |
| COC(=O)n1cc2c(c1)CCCC2 | 0.117 |
| COCc1cccnc1CC(C)=O | 0.962 |
| COc1ccc([C@@H](O)/C=C\N)cc1 | 1.422 |
| COC(=O)c1ccc(N(C)C)cc1 | 0.487 |
| C#C[C@@H]1C[C@@H](NC(C)=O)CCC1=O | 1.516 |
| C=CCCC(=O)O[C@@H](C=C)CC#N | 1.539 |
| CC(=O)CN(C)/C=C/c1ccco1 | 1.846 |
| N[C@@H](COc1ccccc1)[C@@H]1CO1 | 2.046 |
| C=C(CO/C=C\CC#N)CC(C)=O | 2.085 |
| O=C(O)CNCCc1ccccc1 | 0.077 |

### C14H13NO4 (±0.04 eV)

| isomer | ΔH relative to the lowest isomer listed (eV) |
| --- | --- |
| COC(=O)c1ccc(/C=C/C=O)cc1/N=C/[C@@H]1CO1 | 2.265 |
| CC(=O)c1ccc(CO)c(C(=O)Nc2ccco2)c1 | 0.309 |
| O=C(O[C@@H]1CCOC1)c1ccc2c(O)cncc2c1 | 0.000 |

### C14H19NO (±0.011 eV)

| isomer | ΔH relative to the lowest isomer listed (eV) |
| --- | --- |
| NC(=O)[C@H]1CC[C@@H](Cc2ccccc2)CC1 | 0.049 |
| NC(=O)[C@H]1CC[C@H](Cc2ccccc2)CC1 | 0.000 |

### C11H10N2 (±0.01 eV)

| isomer | ΔH relative to the lowest isomer listed (eV) |
| --- | --- |
| C(=C/c1c[nH]cn1)/c1ccccc1 | 0.152 |
| C(=C\c1c[nH]cn1)/c1ccccc1 | 0.000 |